Conformers, computed (isolated molecules, atoms numbered as in the SMILES, hydrogens last, ±0.4 kJ/mol):

C[C@@H](CF)OC(=O)Cc1ccccc1:

conformer: shape | ΔE (kJ/mol)
1: C1-C2-C3-F4 -173°; C1-C2-O5-C6 82°; C2-O5-C6-O7 2°; O5-C6-C8-C9 81°; C6-C8-C9-C10 81° | 0.0
2: C1-C2-C3-F4 -173°; C1-C2-O5-C6 81°; C2-O5-C6-O7 2°; O5-C6-C8-C9 78°; C6-C8-C9-C10 78° | 0.0
3: C1-C2-C3-F4 52°; C1-C2-O5-C6 155°; C2-O5-C6-O7 5°; O5-C6-C8-C9 78°; C6-C8-C9-C10 -93° | 0.5
4: C1-C2-C3-F4 53°; C1-C2-O5-C6 80°; C2-O5-C6-O7 6°; O5-C6-C8-C9 84°; C6-C8-C9-C10 85° | 0.8
5: C1-C2-C3-F4 53°; C1-C2-O5-C6 86°; C2-O5-C6-O7 -2°; O5-C6-C8-C9 -79°; C6-C8-C9-C10 -84° | 1.1

C[C@@H](CF)OC(=O)Cc1ccncc1:

1: C1-C2-C3-F4 52°; C1-C2-O5-C6 156°; C2-O5-C6-O7 3°; O5-C6-C8-C9 77°; C6-C8-C9-C10 89° | 0.0
2: C1-C2-C3-F4 52°; C1-C2-O5-C6 157°; C2-O5-C6-O7 3°; O5-C6-C8-C9 83°; C6-C8-C9-C10 82° | 0.1
3: C1-C2-C3-F4 53°; C1-C2-O5-C6 157°; C2-O5-C6-O7 3°; O5-C6-C8-C9 85°; C6-C8-C9-C10 70° | 0.2
4: C1-C2-C3-F4 53°; C1-C2-O5-C6 81°; C2-O5-C6-O7 6°; O5-C6-C8-C9 84°; C6-C8-C9-C10 89° | 0.3
5: C1-C2-C3-F4 -62°; C1-C2-O5-C6 157°; C2-O5-C6-O7 -3°; O5-C6-C8-C9 -79°; C6-C8-C9-C10 98° | 1.8

C[C@@H](CN(C)C)OC(=O)CC(C)(C)C:

1: C1-C2-C3-N4 179°; C2-C3-N4-C5 -165°; C1-C2-O7-C8 140°; C2-O7-C8-O9 -7°; O7-C8-C10-C11 -90° | 0.0
2: C1-C2-C3-N4 -72°; C2-C3-N4-C5 159°; C1-C2-O7-C8 156°; C2-O7-C8-O9 -1°; O7-C8-C10-C11 -98° | 6.5
3: C1-C2-C3-N4 -60°; C2-C3-N4-C5 168°; C1-C2-O7-C8 82°; C2-O7-C8-O9 2°; O7-C8-C10-C11 98° | 7.8
4: C1-C2-C3-N4 -69°; C2-C3-N4-C5 160°; C1-C2-O7-C8 153°; C2-O7-C8-O9 -2°; O7-C8-C10-C11 176° | 8.9
5: C1-C2-C3-N4 -57°; C2-C3-N4-C5 170°; C1-C2-O7-C8 84°; C2-O7-C8-O9 0°; O7-C8-C10-C11 164° | 10.3

C[C@@H](CN(C)C)OC(=O)CC(N)=O:

1: C1-C2-C3-N4 177°; C2-C3-N4-C5 -162°; C1-C2-O7-C8 141°; C2-O7-C8-O9 -10°; O7-C8-C10-C11 149°; hydrogen bond N12-H···O9 1.98 Å | 0.0
2: C1-C2-C3-N4 -60°; C2-C3-N4-C5 -71°; C1-C2-O7-C8 85°; C2-O7-C8-O9 0°; O7-C8-C10-C11 146°; hydrogen bond N12-H···O9 2.00 Å | 4.9
3: C1-C2-C3-N4 42°; C2-C3-N4-C5 -166°; C1-C2-O7-C8 84°; C2-O7-C8-O9 -1°; O7-C8-C10-C11 142°; hydrogen bond N12-H···O9 2.01 Å | 7.6
4: C1-C2-C3-N4 -153°; C2-C3-N4-C5 -64°; C1-C2-O7-C8 83°; C2-O7-C8-O9 2°; O7-C8-C10-C11 -146°; hydrogen bond N12-H···O9 1.99 Å | 8.0

C[C@@H](CN(C)C)OC(=O)COc1ccccc1:

1: C1-C2-C3-N4 41°; C2-C3-N4-C5 -169°; C1-C2-O7-C8 77°; C2-O7-C8-O9 3°; O7-C8-C10-O11 9° | 0.0
2: C1-C2-C3-N4 -64°; C2-C3-N4-C5 164°; C1-C2-O7-C8 154°; C2-O7-C8-O9 -6°; O7-C8-C10-O11 -28° | 0.7
3: C1-C2-C3-N4 177°; C2-C3-N4-C5 75°; C1-C2-O7-C8 141°; C2-O7-C8-O9 -10°; O7-C8-C10-O11 21° | 6.1
4: C1-C2-C3-N4 -176°; C2-C3-N4-C5 56°; C1-C2-O7-C8 78°; C2-O7-C8-O9 3°; O7-C8-C10-O11 11° | 7.3
5: C1-C2-C3-N4 -58°; C2-C3-N4-C5 171°; C1-C2-O7-C8 85°; C2-O7-C8-O9 1°; O7-C8-C10-O11 -178° | 8.9

C[C@@H](CN(C)C)OC(=O)C[SiH3]:

1: C1-C2-C3-N4 164°; C2-C3-N4-C5 -168°; C1-C2-O7-C8 -77°; C2-O7-C8-O9 16°; O7-C8-C10-Si11 83° | 0.0
2: C1-C2-C3-N4 -72°; C2-C3-N4-C5 157°; C1-C2-O7-C8 154°; C2-O7-C8-O9 0°; O7-C8-C10-Si11 88° | 0.4
3: C1-C2-C3-N4 -60°; C2-C3-N4-C5 169°; C1-C2-O7-C8 83°; C2-O7-C8-O9 2°; O7-C8-C10-Si11 85° | 1.2
4: C1-C2-C3-N4 -59°; C2-C3-N4-C5 169°; C1-C2-O7-C8 85°; C2-O7-C8-O9 3°; O7-C8-C10-Si11 96° | 1.4
5: C1-C2-C3-N4 42°; C2-C3-N4-C5 -167°; C1-C2-O7-C8 153°; C2-O7-C8-O9 0°; O7-C8-C10-Si11 90° | 4.0